## Calculated electron affinities of radicals (isolated molecules, 298.15 K, ±1.9 kJ/mol)

| radical | anion | electron affinity (kJ/mol) |
| --- | --- | --- |
| [C]#CC=COCO | [C-]#CC=COCO | 309 |
| [C]#CC=COCCC#N | [C-]#CC=COCCC#N | 319 |